**Heats of reaction, calculated (gas phase, 298.15 K, machine-learned potential, ±0.9 kcal/mol)**

reaction: heat of reaction (kcal/mol) | ΔG (kcal/mol)
COC(=O)c1cnc(S(=O)(=O)c2cccc(S(C)(=O)=O)c2)nn1 + chlorine, ClCl -> COC(=O)c1cnc(S(=O)(=O)c2cccc(S(=O)(=O)CCl)c2)nn1 + hydrogen chloride, Cl: -23.0 | -22.0
COC(=O)c1cnc2cc(P(C)C)ccc2c1Br + water, O -> methanol, CO + CP(C)c1ccc2c(Br)c(C(=O)O)cnc2c1: 5.4 | 4.1
COC(=O)c1cnccc1OC(C)C(=O)OC + methane, C -> COC(=O)c1cnccc1OC(C)C + methyl formate, COC=O: 5.6 | 3.1
COC(=O)c1cnnc(SC2(C#N)OC3NCOC3O2)c1 + chlorine, ClCl -> COC(=O)c1cc(SC2(C#N)OC3NCOC3O2)nnc1Cl + hydrogen chloride, Cl: -20.1 | -19.5
COC(=O)c1cnncc1OC(=O)c1nn[nH]c1NC(C)=O + methane, C -> CC(=O)Nc1[nH]nnc1C(=O)Oc1cnncc1C + methyl formate, COC=O: 5.5 | 2.0
COC(=O)c1cnns1 + methane, C -> methyl formate, COC=O + Cc1cnns1: 5.9 | 3.6
COC(=O)c1cnon1 + water, O -> methanol, CO + O=C(O)c1cnon1: 5.7 | 4.5
COC(=O)c1cnsc1 + methane, C -> methyl formate, COC=O + Cc1cnsc1: 9.1 | 6.5